Calculated heats of reaction (gas phase, 298.15 K, machine-learned potential, ±0.8 kcal/mol):

reaction: ΔH (kcal/mol)
C=CC(CCO)CC(C=C)C1CC1 + C = C=CC + C=CC(CCO)CCC1CC1: 2.8
C=CC(CCO)CC(C=C)C1CC1 + Cl = C=CC(CCO)CC(C(C)Cl)C1CC1: -18.6
C=CC(CCO)CC(C=C)C1CC1 + Br = C=CC(CCO)CC(C(C)Br)C1CC1: -17.8
C=CC(CCO)CC(C=C)C1CC1 + [H][H] = C=CC(CCO)CC(C=C)C(C)C: -38.0
C=CC(CCO)CC(C=C)C1CC1 + ClCl = C=CC(CCO)CC(Cl)(C=C)C1CC1 + Cl: -31.1
C=CC(CCO)CC(C=C)C1CC1 + C = C=CC(C)CC(C=C)C1CC1 + CCO: 1.7
C=CC(CCO)CC(C=C)C1CC1 + BrBr = C=CC(CCO)CC(C(Br)CBr)C1CC1: -27.6
C=CC(CCO)CC(C=C)C1CC1 + BrBr = C=CC(CC(CCO)C(Br)CBr)C1CC1: -30.5
CC(C)(C)CC(O)(O)c1ccc(Cl)cc1 + C = CC(C)(C)C + CC(O)(O)c1ccc(Cl)cc1: -1.0
CC(C)(C)CC(O)(O)c1ccc(Cl)cc1 + ClCl = CC(C)(C)CC(O)(O)c1ccc(Cl)cc1Cl + Cl: -25.7
CC(C)(C)CC(O)(O)c1ccc(Cl)cc1 = CC(C)(C)C=C(O)c1ccc(Cl)cc1 + O: 13.6
CC(C)(C)CC(O)(O)c1ccc(Cl)cc1 + ClCl = CC(C)(C)CC(O)(O)c1ccc(Cl)c(Cl)c1 + Cl: -27.3
CC(C)(C)CC(O)(O)c1ccc(Cl)cc1 + C = CC + CC(C)CC(O)(O)c1ccc(Cl)cc1: 3.0
CC(C)(C)CC(O)(O)c1ccc(Cl)cc1 + ClCl = CC(C)(C)C(Cl)C(O)(O)c1ccc(Cl)cc1 + Cl: -28.3
CC(C)(C)CC(O)(O)c1ccc(Cl)cc1 + O[N+](=O)[O-] = CC(C)(C)CC(O)(O)c1ccc(Cl)cc1[N+](=O)[O-] + O: -23.8
CC(C)(C)CC(O)(O)c1ccc(Cl)cc1 + ClCl = CC(C)(CCl)CC(O)(O)c1ccc(Cl)cc1 + Cl: -30.8
CC(CN(C)C)OC(=O)CS(C)(=O)=O + C = CC(CN(C)C)OC=O + CCS(C)(=O)=O: 7.6
CC(CN(C)C)OC(=O)CS(C)(=O)=O + ClCl = CC(CN(C)CCl)OC(=O)CS(C)(=O)=O + Cl: -31.7
CC(CN(C)C)OC(=O)CS(C)(=O)=O + C = CC + CN(C)CCOC(=O)CS(C)(=O)=O: 7.2
CC(CN(C)C)OC(=O)CS(C)(=O)=O + ClCl = CC(CN(C)C)OC(=O)CS(=O)(=O)CCl + Cl: -21.8
CC(CN(C)C)OC(=O)CS(C)(=O)=O + O = CC(O)CN(C)C + CS(=O)(=O)CC(=O)O: 4.0
CC(=O)Oc1ccc(N)nc1 + ClCl = CC(=O)Oc1cnc(N)c(Cl)c1 + Cl: -29.4
CC(=O)Oc1ccc(N)nc1 + ClCl = CC(=O)Oc1ccc(N)nc1Cl + Cl: -30.4
CC(=O)Oc1ccc(N)nc1 + ClCl = Nc1ccc(OC(=O)CCl)cn1 + Cl: -22.8
CC(=O)Oc1ccc(N)nc1 + O[N+](=O)[O-] = CC(=O)Oc1cnc(N)c([N+](=O)[O-])c1 + O: -30.7
CC(=O)Oc1ccc(N)nc1 + C = CC + Nc1ccc(OC=O)cn1: 10.1
CC(=O)Oc1ccc(N)nc1 + O[N+](=O)[O-] = CC(=O)Oc1cnc(N)cc1[N+](=O)[O-] + O: -25.6
CC(=O)Oc1ccc(N)nc1 + O = CC(=O)O + Nc1ccc(O)cn1: -1.0
NCc1cc2cccc([N+](=O)[O-])c2[nH]1 + ClCl = NCc1cc2ccc(Cl)c([N+](=O)[O-])c2[nH]1 + Cl: -21.3
NCc1cc2cccc([N+](=O)[O-])c2[nH]1 + ClCl = NCc1cc2cc(Cl)cc([N+](=O)[O-])c2[nH]1 + Cl: -28.0
NCc1cc2cccc([N+](=O)[O-])c2[nH]1 + ClCl = NC(Cl)c1cc2cccc([N+](=O)[O-])c2[nH]1 + Cl: -33.1
NCc1cc2cccc([N+](=O)[O-])c2[nH]1 + 3 [H][H] = NCc1cc2cccc(N)c2[nH]1 + 2 O: -104.8
NCc1cc2cccc([N+](=O)[O-])c2[nH]1 + C = CN + Cc1cc2cccc([N+](=O)[O-])c2[nH]1: 4.6
NCc1cc2cccc([N+](=O)[O-])c2[nH]1 + O[N+](=O)[O-] = NCc1cc2ccc([N+](=O)[O-])c([N+](=O)[O-])c2[nH]1 + O: -19.6
NCc1cc2cccc([N+](=O)[O-])c2[nH]1 + O[N+](=O)[O-] = NCc1cc2c([N+](=O)[O-])ccc([N+](=O)[O-])c2[nH]1 + O: -29.0
CC(C)COB(O)O + ClCl = CC(CCl)COB(O)O + Cl: -28.8
CC(C)COB(O)O + ClCl = CC(C)C(Cl)OB(O)O + Cl: -32.7
CC(C)COB(O)O + C = CCC + CCOB(O)O: 4.4